Weakest bonds (calculated, isolated molecules, 298.15 K, from a machine-learned potential, ±2 kJ/mol)

molecule	weakest bond	bond dissociation enthalpy (kJ/mol)
COc1ccc(CN(C)[N+](=O)[O-])cc1	N-N	203
OOCCCCCc1ccccc1	O-O	183
CCCCCOOC	O-O	160
CCCO[N+](=O)[O-]	N-O	174
O=[N+]([O-])NCC=CCc1ccccc1	N-N	217